# Computed bond dissociation enthalpies (gas phase, 298.15 K, from a machine-learned potential, ±0.5 kcal/mol)

## COC(=O)CNC(=O)C(N)O

bond: radicals formed; bond dissociation enthalpy (kcal/mol)
- N-H: COC(=O)C[N]C(=O)C(N)O + [H] (hydrogen atom); 111.4
- O-H: COC(=O)CNC(=O)C(N)[O] + [H] (hydrogen atom); 108.7
- C-N: COC(=O)C[NH] + NC(O)[C]=O; 103.2
- N-H: COC(=O)CNC(=O)C([NH])O + [H] (hydrogen atom); 102.5
- C-O: C[O] (methoxy radical) + NC(O)C(=O)NC[C]=O; 101.2
- C-H: [CH2]OC(=O)CNC(=O)C(N)O + [H] (hydrogen atom); 100.1
- C-N: [CH2]C(=O)OC + [NH]C(=O)C(N)O; 95.9
- C-O: [CH3] (methyl radical) + NC(O)C(=O)NCC([O])=O; 89.5
- C-O: COC(=O)CNC(=O)[CH]N + [OH] (hydroxyl radical); 89.4
- C-C: COC(=O)CN[C]=O + N[CH]O; 87.7
- C-C: CO[C]=O + [CH2]NC(=O)C(N)O; 86.5
- C-H: COC(=O)[CH]NC(=O)C(N)O + [H] (hydrogen atom); 84.8
- C-H: COC(=O)CNC(=O)[C](N)O + [H] (hydrogen atom); 84.3
- C-N: COC(=O)CNC(=O)[CH]O + [NH2] (amino radical); 79.5

## COC(=O)CNC(=O)C(N)OC

- N-H: COC(=O)C[N]C(=O)C(N)OC + [H] (hydrogen atom); 111.2
- C-O: C[O] (methoxy radical) + COC(N)C(=O)NC[C]=O; 101.3
- N-H: COC(=O)CNC(=O)C([NH])OC + [H] (hydrogen atom); 100.4
- C-H: [CH2]OC(=O)CNC(=O)C(N)OC + [H] (hydrogen atom); 100.0
- C-N: COC(=O)C[NH] + COC(N)[C]=O; 99.1
- C-H: [CH2]OC(N)C(=O)NCC(=O)OC + [H] (hydrogen atom); 96.9
- C-N: [CH2]C(=O)OC + COC(N)C([NH])=O; 94.8
- C-O: [CH3] (methyl radical) + COC(N)C(=O)NCC([O])=O; 89.4
- C-C: CO[C]=O + [CH2]NC(=O)C(N)OC; 86.4
- C-H: COC(=O)[CH]NC(=O)C(N)OC + [H] (hydrogen atom); 84.4
- C-H: CO[C](N)C(=O)NCC(=O)OC + [H] (hydrogen atom); 84.4
- C-C: COC(=O)CN[C]=O + CO[CH]N; 84.0
- C-O: COC(=O)CNC(=O)C(N)[O] + [CH3] (methyl radical); 83.3
- C-N: CO[CH]C(=O)NCC(=O)OC + [NH2] (amino radical); 80.6
- C-O: COC(=O)CNC(=O)[CH]N + C[O] (methoxy radical); 76.9

## COC(=O)CNC(=O)C(N)S

- N-H: COC(=O)C[N]C(=O)C(N)S + [H] (hydrogen atom); 111.4
- C-O: C[O] (methoxy radical) + NC(S)C(=O)NC[C]=O; 101.4
- N-H: COC(=O)CNC(=O)C([NH])S + [H] (hydrogen atom); 101.3
- C-H: [CH2]OC(=O)CNC(=O)C(N)S + [H] (hydrogen atom); 99.9
- C-N: COC(=O)C[NH] + NC(S)[C]=O; 99.6
- C-N: [CH2]C(=O)OC + [NH]C(=O)C(N)S; 94.9
- C-O: [CH3] (methyl radical) + NC(S)C(=O)NCC([O])=O; 89.5
- S-H: COC(=O)CNC(=O)C(N)[S] + [H] (hydrogen atom); 89.0
- C-C: CO[C]=O + [CH2]NC(=O)C(N)S; 86.5
- C-H: COC(=O)[CH]NC(=O)C(N)S + [H] (hydrogen atom); 84.5
- C-H: COC(=O)CNC(=O)[C](N)S + [H] (hydrogen atom); 82.5
- C-C: COC(=O)CN[C]=O + N[CH]S; 79.4
- C-N: COC(=O)CNC(=O)[CH]S + [NH2] (amino radical); 74.7
- C-S: COC(=O)CNC(=O)[CH]N + [SH] (sulfanyl radical); 62.2

## COC(=O)CNC(=O)C(N)SC

- N-H: COC(=O)C[N]C(=O)C(N)SC + [H] (hydrogen atom); 111.0
- N-H: COC(=O)CNC(=O)C([NH])SC + [H] (hydrogen atom); 101.9
- C-O: C[O] (methoxy radical) + CSC(N)C(=O)NC[C]=O; 100.6
- C-H: [CH2]OC(=O)CNC(=O)C(N)SC + [H] (hydrogen atom); 100.0
- C-N: COC(=O)C[NH] + CSC(N)[C]=O; 99.3
- C-H: [CH2]SC(N)C(=O)NCC(=O)OC + [H] (hydrogen atom); 94.6
- C-N: [CH2]C(=O)OC + CSC(N)C([NH])=O; 92.6
- C-O: [CH3] (methyl radical) + CSC(N)C(=O)NCC([O])=O; 90.7
- C-C: CO[C]=O + [CH2]NC(=O)C(N)SC; 87.3
- C-H: COC(=O)[CH]NC(=O)C(N)SC + [H] (hydrogen atom); 84.4
- C-C: COC(=O)CN[C]=O + CS[CH]N; 79.9
- C-H: COC(=O)CNC(=O)[C](N)SC + [H] (hydrogen atom); 79.4
- C-N: COC(=O)CNC(=O)[CH]SC + [NH2] (amino radical); 77.3
- C-S: COC(=O)CNC(=O)C(N)[S] + [CH3] (methyl radical); 76.1
- C-S: COC(=O)CNC(=O)[CH]N + C[S]; 61.0